Reaction enthalpies from bond strengths (computed, isolated molecules, 298.15 K, bond dissociation enthalpies in kcal/mol, ±0.4 kcal/mol):

CCC#CCS + hydrogen fluoride (F) → FCC#CCS + methane (C)
Broken: C-C in CCC#CCS 78.3, F-H in hydrogen fluoride (F) 136.3
Formed: C-F in FCC#CCS 97.4, C-H in methane (C) 104.7
ΔH = 214.6 - 202.1 = 12.5 kcal/mol